Calculated forces (±0.2 kcal/mol/Å), one bond to hydrogen stretched or pressed. Atoms in the order of the SMILES, hydrogens last

molecule	bond	relaxed length (Å)	length (Å)	force on H, away from its neighbour (kcal/mol/Å)	energy above the relaxed shape (kcal/mol)
CCC(=S)Cc1ccncc1	C8–H20	1.081	1.406	-107.6	23.6
CC#CC[C@](O)(C#N)c1ccc(C)cc1	C1–H18	1.088	1.000	86.3	3.4